Effects of one substituent, computed (isolated molecules, 298.15 K, from a machine-learned potential, ±0.6 kcal/mol)

Bond dissociation enthalpy:

substituent: molecule; product; bond dissociation enthalpy (kcal/mol)
ethynyl: C#CCNc1cccc(Cc2ccccc2)c1; C#C[CH2] + [NH]c1cccc(Cc2ccccc2)c1; 60.5
dimethylamino: CN(C)CNc1cccc(Cc2ccccc2)c1; [CH2]N(C)C + [NH]c1cccc(Cc2ccccc2)c1; 67.3
carboxy: O=C(O)CNc1cccc(Cc2ccccc2)c1; [CH2]C(=O)O + [NH]c1cccc(Cc2ccccc2)c1; 69.6
aminomethyl: NCCNc1cccc(Cc2ccccc2)c1; [CH2]CN + [NH]c1cccc(Cc2ccccc2)c1; 74.9
vinyl: C=CCNc1cccc(Cc2ccccc2)c1; [CH2]C=C + [NH]c1cccc(Cc2ccccc2)c1; 58.4

substituent: molecule; product; bond dissociation enthalpy (kcal/mol)
carboxymethyl: O=C(O)CC(=O)C(O)CC(=O)O; O=C(O)[CH]C(=O)C(O)CC(=O)O + [H]; 94.8
chloro: O=C(O)CC(=O)C(O)Cl; O=C(O)[CH]C(=O)C(O)Cl + [H]; 93.5
phenoxy: O=C(O)CC(=O)C(O)Oc1ccccc1; O=C(O)[CH]C(=O)C(O)Oc1ccccc1 + [H]; 93.4
difluoromethyl: O=C(O)CC(=O)C(O)C(F)F; O=C(O)[CH]C(=O)C(O)C(F)F + [H]; 93.8
H: O=C(O)CC(=O)CO; O=C(O)[CH]C(=O)CO + [H]; 92.1

Hydrogenation of the C=O bond with [H][H]:

substituent: molecule; product; reaction enthalpy (kcal/mol)
acetamido: CC(=O)Nc1cccc(C(=O)CC(F)(F)F)c1; CC(=O)Nc1cccc(C(O)CC(F)(F)F)c1; -14.6
dimethylamino: CN(C)c1cccc(C(=O)CC(F)(F)F)c1; CN(C)c1cccc(C(O)CC(F)(F)F)c1; -14.9
carbamoyl: NC(=O)c1cccc(C(=O)CC(F)(F)F)c1; NC(=O)c1cccc(C(O)CC(F)(F)F)c1; -15.9
acetoxy: CC(=O)Oc1cccc(C(=O)CC(F)(F)F)c1; CC(=O)Oc1cccc(C(O)CC(F)(F)F)c1; -16.2
nitro: O=C(CC(F)(F)F)c1cccc([N+](=O)[O-])c1; O=[N+]([O-])c1cccc(C(O)CC(F)(F)F)c1; -16.8